## Conformers, calculated (isolated molecules, atoms numbered as in the SMILES, hydrogens last, machine-learned potential, ±0.1 kcal/mol)

### CC(C)/C=C/C=C/C=C\c1ccc(C#N)cc1

conformer,shape,energy above the lowest (kcal/mol)
1,C1-C2-C4-C5 -120°; C4-C5-C6-C7 -180°; C6-C7-C8-C9 -176°; C8-C9-C10-C11 -143°,0.00
2,C1-C2-C4-C5 3°; C4-C5-C6-C7 -180°; C6-C7-C8-C9 177°; C8-C9-C10-C11 -39°,0.26
3,C1-C2-C4-C5 -118°; C4-C5-C6-C7 -28°; C6-C7-C8-C9 175°; C8-C9-C10-C11 -39°,3.00
4,C1-C2-C4-C5 -119°; C4-C5-C6-C7 -27°; C6-C7-C8-C9 -176°; C8-C9-C10-C11 -142°,3.02
5,C1-C2-C4-C5 -121°; C4-C5-C6-C7 -180°; C6-C7-C8-C9 -39°; C8-C9-C10-C11 -44°,3.77

### CC(C)/C=C/C=C\C=C/c1ccc(C#N)cc1

conformer,shape,energy above the lowest (kcal/mol)
1,C1-C2-C4-C5 117°; C4-C5-C6-C7 179°; C6-C7-C8-C9 174°; C8-C9-C10-C11 -39°,0.00
2,C1-C2-C4-C5 -123°; C4-C5-C6-C7 -178°; C6-C7-C8-C9 -173°; C8-C9-C10-C11 -144°,0.21
3,C1-C2-C4-C5 -4°; C4-C5-C6-C7 169°; C6-C7-C8-C9 -47°; C8-C9-C10-C11 153°,1.22
4,C1-C2-C4-C5 -122°; C4-C5-C6-C7 170°; C6-C7-C8-C9 -48°; C8-C9-C10-C11 145°,1.54

### NC(=O)CSCO

conformer,shape,energy above the lowest (kcal/mol)
1,H8-N1-C2-O3 8°; N1-C2-C4-S5 106°; C2-C4-S5-C6 75°; C4-S5-C6-O7 -81°; S5-C6-O7-H14 64°; hydrogen bond O7-H···O3 1.88 Å,0.00
2,H8-N1-C2-O3 177°; N1-C2-C4-S5 -17°; C2-C4-S5-C6 -76°; C4-S5-C6-O7 -66°; S5-C6-O7-H14 -57°,1.92
3,H8-N1-C2-O3 -14°; N1-C2-C4-S5 12°; C2-C4-S5-C6 71°; C4-S5-C6-O7 -88°; S5-C6-O7-H14 59°,2.18
4,H8-N1-C2-O3 -178°; N1-C2-C4-S5 139°; C2-C4-S5-C6 92°; C4-S5-C6-O7 -47°; S5-C6-O7-H14 -23°; hydrogen bond O7-H···O3 1.88 Å,2.41
5,H8-N1-C2-O3 -170°; N1-C2-C4-S5 21°; C2-C4-S5-C6 82°; C4-S5-C6-O7 -53°; S5-C6-O7-H14 -49°,2.89

14
NC(=O)CSCO conformer 1, 0.00 kcal/mol
N -0.73 -2.07 -1.05
C -0.16 -1.20 -0.19
O -0.36 -1.25 1.02
C 0.77 -0.18 -0.80
S 0.02 1.47 -0.84
C 0.15 1.92 0.92
O -0.82 1.40 1.76
H -1.44 -2.69 -0.69
H -0.65 -1.94 -2.04
H 1.04 -0.42 -1.82
H 1.68 -0.14 -0.20
H 0.05 3.01 0.93
H 1.16 1.65 1.23
H -0.72 0.44 1.76

14
NC(=O)CSCO conformer 2, 1.92 kcal/mol
N 0.58 -1.56 1.26
C 1.28 -1.05 0.22
O 2.02 -1.71 -0.48
C 1.12 0.44 -0.04
S -0.29 1.28 0.71
C -1.59 0.69 -0.41
O -1.45 1.15 -1.72
H 0.01 -0.96 1.84
H 0.72 -2.52 1.50
H 1.10 0.59 -1.12
H 2.02 0.94 0.34
H -2.52 1.00 0.06
H -1.55 -0.40 -0.46
H -1.45 2.11 -1.70

14
NC(=O)CSCO conformer 3, 2.18 kcal/mol
N 0.39 -0.85 -1.46
C -0.60 0.08 -1.40
O -0.87 0.82 -2.32
C -1.36 0.18 -0.08
S -0.70 -0.68 1.36
C 0.75 0.36 1.72
O 1.93 0.02 1.04
H 0.75 -1.05 -2.38
H 0.42 -1.57 -0.76
H -2.36 -0.24 -0.26
H -1.50 1.24 0.13
H 0.95 0.23 2.77
H 0.45 1.40 1.53
H 1.76 0.06 0.09

14
NC(=O)CSCO conformer 4, 2.41 kcal/mol
N -2.12 -0.62 1.31
C -0.85 -0.35 0.91
O 0.11 -0.60 1.61
C -0.73 0.27 -0.48
S 0.50 1.57 -0.54
C 1.95 0.59 -1.03
O 2.12 -0.59 -0.30
H -2.91 -0.43 0.72
H -2.25 -1.09 2.19
H -1.68 0.68 -0.81
H -0.45 -0.53 -1.17
H 1.86 0.32 -2.08
H 2.78 1.28 -0.91
H 1.67 -0.50 0.56

### c1ccc([C@H](c2cccs2)C2CCC2)cc1

conformer,shape,energy above the lowest (kcal/mol)
1,C3-C4-C5-C6 47°; C4-C5-C6-C7 -109°; C4-C5-C11-C12 -167°,0.00
2,C3-C4-C5-C6 -110°; C4-C5-C6-C7 6°; C4-C5-C11-C12 -55°,0.47
3,C3-C4-C5-C6 -99°; C4-C5-C6-C7 -68°; C4-C5-C11-C12 -167°,1.24
4,C3-C4-C5-C6 -138°; C4-C5-C6-C7 80°; C4-C5-C11-C12 52°,1.44
5,C3-C4-C5-C6 92°; C4-C5-C6-C7 142°; C4-C5-C11-C12 83°,1.82

### C[C@H]1CSC[C@H]2SC[C@H]3C[C@H](C#N)CCC[C@]312

conformer,shape,energy above the lowest (kcal/mol)
1,C1 on C2 axial; S7 on C6 axial; C16 on C17 axial; C9 on C17 equatorial,0.00
2,differs in other angles,1.15
3,differs in other angles,1.93
4,differs in other angles,3.07
5,differs in other angles,3.57

### C[C@H]1CSC[C@H]2SC[C@H]3C[C@H](C#N)CCC[C@@]312

conformer,shape,energy above the lowest (kcal/mol)
1,C1 on C2 equatorial; S7 on C6 equatorial; C16 on C17 axial; C9 on C17 equatorial,0.00
2,C1 on C2 equatorial; S7 on C6 equatorial; C16 on C17 axial; C9 on C17 equatorial,0.02
3,C1 on C2 equatorial; S7 on C6 equatorial; C16 on C17 axial; C9 on C17 equatorial,1.70
4,differs in other angles,2.61
5,differs in other angles,3.44